## Conformers, calculated (gas phase, atoms numbered as in the SMILES, hydrogens last, ±0.4 kJ/mol)

### CC/C=N\C(=O)CCC(C)=O

| conformer | shape | ΔE (kJ/mol) |
| --- | --- | --- |
| 1 | C1-C2-C3-N4 -102°; C3-N4-C5-O6 77°; N4-C5-C7-C8 174°; C5-C7-C8-C9 -64°; C7-C8-C9-C10 160° | 0.00 |
| 2 | C1-C2-C3-N4 114°; C3-N4-C5-O6 74°; N4-C5-C7-C8 164°; C5-C7-C8-C9 -66°; C7-C8-C9-C10 168° | 0.51 |
| 3 | C1-C2-C3-N4 121°; C3-N4-C5-O6 81°; N4-C5-C7-C8 172°; C5-C7-C8-C9 -64°; C7-C8-C9-C10 159° | 0.77 |

### C=CN(NC(C)(C)CC)c1cccc(C(C)(C)C)c1

| conformer | shape | ΔE (kJ/mol) |
| --- | --- | --- |
| 1 | C1-C2-N3-N4 -17°; C2-N3-N4-C5 106°; N3-N4-C5-C6 -53°; N4-C5-C8-C9 -180°; C2-N3-C10-C11 -47° | 0.00 |
| 2 | C1-C2-N3-N4 -15°; C2-N3-N4-C5 104°; N3-N4-C5-C6 -168°; N4-C5-C8-C9 67°; C2-N3-C10-C11 124° | 2.50 |
| 3 | C1-C2-N3-N4 20°; C2-N3-N4-C5 -109°; N3-N4-C5-C6 -65°; N4-C5-C8-C9 -74°; C2-N3-C10-C11 48° | 7.04 |
| 4 | C1-C2-N3-N4 -20°; C2-N3-N4-C5 109°; N3-N4-C5-C6 64°; N4-C5-C8-C9 73°; C2-N3-C10-C11 131° | 8.65 |
| 5 | C1-C2-N3-N4 143°; C2-N3-N4-C5 103°; N3-N4-C5-C6 -59°; N4-C5-C8-C9 -64°; C2-N3-C10-C11 -57° | 9.97 |

### C=C[C@@H](S/C=C/[C@@H]1CO1)[C@@H]1CO1

| conformer | shape | ΔE (kJ/mol) |
| --- | --- | --- |
| 1 | C1-C2-C3-S4 -128°; C2-C3-S4-C5 -163°; C3-S4-C5-C6 -146°; C5-C6-C7-C8 65°; C2-C3-C10-C11 146° | 0.00 |
| 2 | C1-C2-C3-S4 -126°; C2-C3-S4-C5 61°; C3-S4-C5-C6 153°; C5-C6-C7-C8 73°; C2-C3-C10-C11 144° | 0.87 |
| 3 | C1-C2-C3-S4 120°; C2-C3-S4-C5 -174°; C3-S4-C5-C6 -144°; C5-C6-C7-C8 65°; C2-C3-C10-C11 146° | 1.88 |
| 4 | C1-C2-C3-S4 110°; C2-C3-S4-C5 -69°; C3-S4-C5-C6 146°; C5-C6-C7-C8 71°; C2-C3-C10-C11 26° | 2.36 |
| 5 | C1-C2-C3-S4 113°; C2-C3-S4-C5 60°; C3-S4-C5-C6 -148°; C5-C6-C7-C8 64°; C2-C3-C10-C11 29° | 3.18 |

### C=C[C@@H](S/C=C/[C@@H]1CO1)[C@H]1CO1

| conformer | shape | ΔE (kJ/mol) |
| --- | --- | --- |
| 1 | C1-C2-C3-S4 -121°; C2-C3-S4-C5 -162°; C3-S4-C5-C6 152°; C5-C6-C7-C8 -152°; C2-C3-C10-C11 90° | 0.00 |
| 2 | C1-C2-C3-S4 117°; C2-C3-S4-C5 -176°; C3-S4-C5-C6 148°; C5-C6-C7-C8 -152°; C2-C3-C10-C11 90° | 0.31 |
| 3 | C1-C2-C3-S4 7°; C2-C3-S4-C5 65°; C3-S4-C5-C6 -175°; C5-C6-C7-C8 70°; C2-C3-C10-C11 -28° | 3.01 |
| 4 | C1-C2-C3-S4 -124°; C2-C3-S4-C5 58°; C3-S4-C5-C6 -178°; C5-C6-C7-C8 72°; C2-C3-C10-C11 87° | 5.31 |